A molecule relaxed and distorted: calculated positions (Å); atoms in the order of the SMILES, hydrogens last

**FC(F)(F)COC(=S)CCl**

107.2 kJ/mol higher:
atom x y z
F1 -0.889 -2.225 2.509
C2 -0.035 -1.608 1.632
F3 0.517 -2.535 0.946
F4 0.973 -1.011 2.344
C5 -0.673 -0.497 0.879
O6 0.148 -0.023 -0.017
C7 -0.209 1.076 -0.893
S8 -1.770 1.722 -0.884
C9 0.966 1.463 -1.765
Cl10 1.226 0.196 -3.034
H11 -1.587 -0.932 0.311
H12 -1.168 0.322 1.454
H13 0.590 2.373 -2.283
H14 1.802 1.553 -1.157

Relaxed:
atom x y z
F1 -0.861 -2.114 2.501
C2 -0.009 -1.554 1.638
F3 0.496 -2.518 0.872
F4 0.992 -1.020 2.336
C5 -0.746 -0.513 0.830
O6 0.201 0.048 -0.061
C7 -0.216 1.040 -0.850
S8 -1.697 1.705 -0.845
C9 0.900 1.471 -1.757
Cl10 1.199 0.216 -2.986
H11 -1.561 -0.983 0.284
H12 -1.147 0.245 1.500
H13 0.629 2.384 -2.270
H14 1.818 1.594 -1.189